## Effects of one substituent (calculated, gas phase, 298.15 K, ±0.5 kcal/mol)

### Bond dissociation enthalpy

substituent: molecule, product, bond dissociation enthalpy (kcal/mol)
- benzyl: NC(C(=O)NCCc1ccccc1)[N+](=O)[O-], [NH2] + O=C([CH][N+](=O)[O-])NCCc1ccccc1, 88.0
- dimethylamino: CN(C)CNC(=O)C(N)[N+](=O)[O-], CN(C)CNC(=O)[CH][N+](=O)[O-] + [NH2], 86.4
- amino: NCNC(=O)C(N)[N+](=O)[O-], NCNC(=O)[CH][N+](=O)[O-] + [NH2], 87.3
- acetamido: CC(=O)NCNC(=O)C(N)[N+](=O)[O-], CC(=O)NCNC(=O)[CH][N+](=O)[O-] + [NH2], 87.4
- hydroxymethyl: NC(C(=O)NCCO)[N+](=O)[O-], [NH2] + O=C([CH][N+](=O)[O-])NCCO, 88.3

- dimethylamino: COCNC(=O)CN(C)C, COC[NH] + CN(C)C[C]=O, 98.7
- 4-methylphenyl: COCNC(=O)Cc1ccc(C)cc1, COC[NH] + Cc1ccc(C[C]=O)cc1, 98.7
- cyclopropyl: COCNC(=O)CC1CC1, COC[NH] + O=[C]CC1CC1, 96.9
- carbamoyl: COCNC(=O)CC(N)=O, COC[NH] + NC(=O)C[C]=O, 99.9
- methoxycarbonyl: COCNC(=O)CC(=O)OC, COC[NH] + COC(=O)C[C]=O, 100.2

### Deprotonation enthalpy

substituent: molecule, product, deprotonation enthalpy (kcal/mol)
- trifluoromethyl: NC(CO)C(F)(F)F, [NH-]C(CO)C(F)(F)F, 370.5
- ethyl: CCC(N)CO, CCC([NH-])CO, 381.4
- aminomethyl: NCC(N)CO, [NH-]C(CN)CO, 378.6
- H: NCCO (ethanolamine), [NH-]CCO, 385.1
- hydroxy: NC(O)CO, [NH-]C(O)CO, 373.4